## Reaction enthalpies from bond strengths, calculated (isolated molecules, 298.15 K, bond dissociation enthalpies in kJ/mol, from a machine-learned potential, ±2 kJ/mol)

C#CCC=CCC=C + F (hydrogen fluoride) → C#CCC=CCF + C=C (ethylene); broken C-C in C#CCC=CCC=C 359, F-H in F (hydrogen fluoride) 570; formed C-F in C#CCC=CCF 409, C-H in C=C (ethylene) 462; ΔH 929 - 871 = 58 kJ/mol